## Geometry and vibrations (computed, isolated molecules, Å, at the energy minimum)

### CC[C@@H]1CN[C@@H](O[C@@H]2CC[C@H]3CCC[C@H]3[C@H]2O)[C@@H]1S(N)(=O)=O, C15H28N2O4S

Harmonic vibrations (cm^-1): 15, 31, 46, 52, 73, 104, 122, 124, 132, 144, 156, 183, 201, 209, 219, 238, 250, 256, 278, 287, 311, 328, 394, 399, 414, 423, 434, 447, 478, 503, 545, 574, 591, 606, 620, 648, 662, 692, 701, 766, 788, 794, 804, 807, 845, 863, 878, 895, 906, 909, 918, 929, 932, 969, 992, 996, 1000, 1013, 1038, 1042, 1061, 1072, 1077, 1080, 1088, 1091, 1113, 1121, 1127, 1137, 1157, 1165, 1186, 1187, 1196, 1219, 1222, 1225, 1236, 1240, 1259, 1271, 1284, 1295, 1296, 1314, 1316, 1321, 1330, 1337, 1339, 1342, 1351, 1364, 1376, 1377, 1387, 1393, 1403, 1404, 1406, 1413, 1421, 1426, 1456, 1490, 1493, 1495, 1498, 1503, 1506, 1508, 1517, 1524, 1524, 1594, 2962, 3010, 3021, 3028, 3032, 3035, 3036, 3039, 3039, 3048, 3049, 3056, 3056, 3067, 3074, 3084, 3085, 3086, 3103, 3105, 3114, 3119, 3126, 3129, 3504, 3534, 3567, 3646
Zero-point energy: 1156.0 kJ/mol
Entropy at 298.15 K (vibrations below 60 cm^-1 counted as 60): 637.5 J/(mol K)
Rotational constants (GHz): 0.595, 0.125, 0.120

50
C15H28N2O4S
H 3.0231 -3.3334 -2.4704
C 0.8463 -0.3577 2.2652
H 1.1130 3.0184 1.4777
H -0.7544 0.8775 4.2305
H 1.5631 0.1413 4.2398
H -0.5176 3.1324 5.0390
O -1.2820 1.9665 0.1948
H -0.9688 0.0809 -3.8570
H -2.6647 -4.3883 -3.8648
C -1.9222 -2.3855 -3.5218
C -0.8693 1.2046 1.3099
H 0.1868 -2.7014 -1.2848
H -1.2363 -4.3242 -2.8444
H 3.4116 -1.7269 -2.7636
O 1.4392 -0.9991 -4.0550
H 2.0198 3.6848 3.5039
C -2.1718 -3.8195 -3.0783
O -0.0176 -0.6909 0.0719
C 0.1356 -1.8428 -1.9510
H 1.7100 -0.9724 2.0077
H 0.0626 -1.0355 2.6145
H -1.6680 0.5065 1.5994
C 0.9317 3.7328 3.5352
C 0.3436 0.3333 1.0099
H 1.5812 -0.3606 -1.1744
C -0.6254 2.1618 2.4701
H 2.0004 1.2986 3.0002
C -0.0220 1.5072 3.7186
C 0.3287 3.3302 2.1678
H -1.5971 2.5835 2.7425
H 0.5381 1.0028 -2.5387
H 0.6721 4.7541 3.8076
H -2.8106 -3.8454 -2.1946
C -1.2916 -1.5242 -2.4369
H -1.3041 -2.3719 -4.4203
H -1.8976 -1.6174 -1.5316
N 2.7106 -2.3738 -2.4320
H -0.9530 1.5311 -0.6132
S 1.2973 -2.1804 -3.2569
C 0.3718 2.7226 4.5577
C 0.5050 -0.5441 -1.2239
H 1.0865 2.4770 5.3441
C 1.1894 0.6529 3.3510
H -2.1649 0.4570 -2.6057
H 1.1376 0.9511 0.5750
O 0.9625 -3.4376 -3.8459
H -0.1980 4.1476 1.6830
C -1.2152 -0.0391 -2.8020
H -2.8727 -1.9174 -3.7898
N -0.1429 0.5331 -1.9603

### CC[C@@H]1CN[C@H](O[C@@H]2CC[C@@H]3CCC[C@@H]3[C@H]2O)[C@@H]1S(N)(=O)=O, C15H28N2O4S

Harmonic vibrations (cm^-1): 26, 40, 58, 66, 78, 92, 107, 128, 138, 154, 170, 178, 202, 228, 242, 252, 272, 284, 296, 310, 313, 343, 367, 393, 410, 429, 448, 466, 500, 513, 521, 565, 591, 599, 645, 665, 668, 693, 710, 727, 760, 791, 802, 844, 847, 856, 872, 891, 894, 908, 916, 946, 957, 966, 968, 978, 1016, 1019, 1033, 1046, 1058, 1062, 1074, 1089, 1099, 1109, 1116, 1138, 1140, 1142, 1149, 1163, 1179, 1185, 1197, 1206, 1219, 1238, 1249, 1253, 1255, 1271, 1274, 1290, 1299, 1309, 1315, 1320, 1327, 1331, 1339, 1343, 1361, 1369, 1372, 1372, 1381, 1387, 1396, 1397, 1404, 1415, 1420, 1425, 1452, 1475, 1491, 1496, 1496, 1500, 1506, 1508, 1514, 1521, 1524, 1599, 2989, 3004, 3020, 3032, 3034, 3036, 3040, 3043, 3044, 3047, 3050, 3056, 3062, 3065, 3072, 3072, 3084, 3090, 3100, 3108, 3116, 3120, 3121, 3128, 3417, 3544, 3613, 3698
Zero-point energy: 1157.5 kJ/mol
Entropy at 298.15 K (vibrations below 60 cm^-1 counted as 60): 630.9 J/(mol K)
Rotational constants (GHz): 0.459, 0.166, 0.147

50
C15H28N2O4S
H -1.4494 1.9383 -3.5989
H -2.7542 -0.2153 -3.8957
H 2.2906 -3.5625 -0.0824
O 0.5222 0.1712 0.1489
C 3.1771 1.7709 1.5214
H -1.0500 1.8875 -1.1386
C -3.5910 -1.5961 -1.7566
H -4.4449 -0.0924 -0.4339
H -4.2127 1.3590 -2.9475
H 2.2064 2.6480 4.0613
C 2.6639 -0.4575 1.1561
H -3.2432 1.5649 -1.5065
H 0.4854 1.8200 -1.9894
H -3.9903 -2.1139 -2.6300
O 3.0076 -2.8100 2.1606
C -2.4126 0.1299 -2.9160
O -1.0993 -2.0320 -0.1424
H 3.6444 -0.7103 0.7464
H -5.4054 -0.3795 -1.8647
H -1.5965 -1.8776 -2.6092
C -0.4414 1.2729 -1.8069
H 1.3985 2.2269 0.6100
C -1.4011 -0.8045 -0.7908
H 0.5045 -0.6636 -1.7357
N 1.8111 -2.6769 -0.0078
C -2.1708 -1.1241 -2.0637
H 0.8142 1.0112 2.7128
C 1.6864 0.6754 3.2788
O 0.6877 -1.9467 2.1066
C 1.9122 0.3658 0.0818
C -3.5993 0.8243 -2.2239
N 2.2619 1.7569 0.3723
C -1.1740 0.9983 -3.1173
H 0.8331 -2.7099 -0.2920
H 2.2594 0.0750 -0.9117
H -3.6233 -2.2880 -0.9173
H -2.0149 -0.1837 -0.1261
H 4.2071 1.7438 1.1608
C -4.3825 -0.2979 -1.5019
C 1.9929 1.6405 4.4168
C -0.1323 -0.0340 -1.1005
H 2.8571 1.3001 4.9885
H 3.0509 2.6897 2.0884
H 1.1483 1.7078 5.1004
H -0.7657 -1.8291 0.7435
H 3.7486 0.1917 2.9151
S 1.9822 -2.0630 1.5026
H -0.4892 0.4873 -3.7997
H 1.4133 -0.2910 3.6972
C 2.8769 0.5021 2.3367

### CC[C@@H]1CN[C@H](O[C@@H]2CC[C@H]3CCC[C@@H]3[C@H]2O)[C@@H]1S(N)(=O)=O, C15H28N2O4S

Harmonic vibrations (cm^-1): 24, 44, 47, 70, 83, 117, 124, 133, 143, 162, 184, 194, 208, 234, 240, 255, 267, 271, 288, 301, 322, 355, 384, 414, 417, 433, 437, 455, 486, 496, 532, 539, 564, 591, 603, 633, 650, 669, 714, 719, 762, 774, 808, 840, 858, 868, 879, 883, 916, 924, 946, 958, 972, 979, 996, 1001, 1012, 1023, 1040, 1047, 1056, 1071, 1098, 1110, 1113, 1130, 1135, 1141, 1145, 1152, 1158, 1164, 1173, 1175, 1183, 1196, 1217, 1233, 1241, 1251, 1268, 1279, 1282, 1286, 1291, 1307, 1321, 1324, 1325, 1327, 1331, 1343, 1349, 1365, 1366, 1378, 1388, 1391, 1393, 1397, 1404, 1409, 1426, 1430, 1455, 1459, 1490, 1494, 1495, 1500, 1502, 1511, 1515, 1522, 1522, 1599, 2975, 2979, 2986, 3004, 3005, 3019, 3025, 3027, 3036, 3039, 3045, 3056, 3067, 3071, 3077, 3079, 3092, 3098, 3100, 3104, 3108, 3115, 3124, 3144, 3418, 3552, 3611, 3694
Zero-point energy: 1157.5 kJ/mol
Entropy at 298.15 K (vibrations below 60 cm^-1 counted as 60): 625.0 J/(mol K)
Rotational constants (GHz): 0.534, 0.154, 0.136

50
C15H28N2O4S
H -0.9325 1.1121 -4.1005
O 0.7753 -0.4569 2.7691
H 0.9648 -2.9068 4.2809
C 0.0800 -3.4342 1.5946
H 2.5538 -3.6297 4.0636
H 0.3421 -0.3320 -2.5427
C 1.5247 -3.6413 3.7075
H 0.1879 5.6622 -2.1632
N -1.0230 -2.9280 -0.4385
H 1.1060 -4.6248 3.9266
H 0.1492 3.8719 -4.3386
C -1.1310 -1.7126 0.3185
H -1.1609 0.9908 2.0241
H -1.3766 -0.6882 -2.4053
C 0.0629 2.4249 -2.6919
S -0.5603 -0.9526 2.9344
C 0.7179 4.7377 -2.3849
H -0.9871 -2.7502 -1.4328
H 1.0653 2.0685 -2.9660
C 0.0811 2.7202 -1.1944
H 2.0725 -4.1242 1.6981
H -1.8729 -2.6133 2.1002
H -0.9327 3.0223 -0.8985
H -2.1110 -1.2528 0.1899
C -0.9405 1.3399 -3.0335
O 0.4187 1.7827 0.9826
C 0.4453 1.4877 -0.4057
O -0.1251 -0.7514 0.0260
C -0.9148 -2.2373 1.7447
H 0.8487 4.5038 -0.1860
H 1.0953 -3.1163 -0.2861
H -1.9475 1.6923 -2.7888
H 1.4506 1.1546 -0.6935
N -1.6254 0.2136 2.4911
H 2.0433 3.5831 -1.0826
H -1.5302 0.6975 -0.3730
H -0.4261 -4.3072 2.0087
H 0.1882 -4.6412 -0.2298
C 0.1753 -3.5943 0.0668
C 1.4767 -3.3641 2.2113
H 1.9328 -2.4022 1.9825
C -0.5432 0.3743 -0.7318
H 1.6467 5.0172 -2.8794
H -1.1905 4.0827 -3.2187
O -0.9835 -1.4354 4.2124
C 1.0072 3.9276 -1.0941
C -0.6203 0.0794 -2.2263
C -0.1336 3.8139 -3.2886
H 0.8369 1.0468 1.4531
H -2.1806 0.4892 3.2883

### N[C@@H](COc1cc[nH]c1)B(O)O, C6H11BN2O3

Harmonic vibrations (cm^-1): 38, 44, 60, 107, 137, 192, 222, 301, 316, 327, 398, 412, 436, 470, 503, 579, 622, 639, 650, 678, 735, 749, 757, 805, 846, 896, 910, 966, 988, 1014, 1023, 1073, 1080, 1083, 1108, 1129, 1168, 1181, 1254, 1280, 1290, 1320, 1370, 1398, 1433, 1443, 1461, 1490, 1514, 1537, 1624, 1662, 2991, 3035, 3052, 3261, 3279, 3287, 3490, 3574, 3708, 3734, 3860
Zero-point energy: 490.4 kJ/mol
Entropy at 298.15 K (vibrations below 60 cm^-1 counted as 60): 454.8 J/(mol K)
Rotational constants (GHz): 2.065, 0.435, 0.423

23
C6H11BN2O3
H -3.1280 2.2003 -0.4676
C 1.4636 -3.0101 1.6723
H -0.2646 2.6666 -1.3487
C 0.7163 -1.1430 0.6904
C 0.4117 0.8594 -0.4785
C 2.0286 -1.3140 0.3117
N -1.2177 2.4869 0.4988
C -0.6894 1.8693 -0.7304
H 1.2641 1.3131 0.0407
H -2.4608 0.1466 -3.0346
O -0.1470 -0.1537 0.3440
H -0.5556 3.1482 0.8829
O -3.1745 1.5997 -1.2234
B -1.9040 1.2559 -1.5511
C 0.3540 -2.2106 1.5507
H 2.6698 -0.7387 -0.3284
H 1.6116 -3.9171 2.2296
O -1.6524 0.4322 -2.6043
H 3.3873 -2.8478 0.8336
H 0.7561 0.4251 -1.4215
H -1.3304 1.7598 1.1961
H -0.6057 -2.3614 2.0110
N 2.4670 -2.4668 0.9268

### N[C@@H](OCCCO)c1nnc(C(=O)O)o1, C7H11N3O5

Harmonic vibrations (cm^-1): 9, 17, 44, 59, 98, 116, 122, 147, 205, 225, 250, 285, 338, 346, 368, 428, 454, 466, 513, 516, 566, 576, 674, 714, 740, 771, 801, 815, 852, 921, 934, 990, 993, 1002, 1057, 1078, 1114, 1118, 1149, 1156, 1163, 1219, 1235, 1255, 1272, 1308, 1323, 1374, 1385, 1403, 1428, 1442, 1455, 1471, 1482, 1513, 1525, 1582, 1597, 1670, 1823, 2996, 2998, 3031, 3036, 3047, 3098, 3101, 3515, 3609, 3772, 3810
Zero-point energy: 532.1 kJ/mol
Entropy at 298.15 K (vibrations below 60 cm^-1 counted as 60): 515.8 J/(mol K)
Rotational constants (GHz): 1.214, 0.281, 0.261

26
C7H11N3O5
H -2.4411 1.6272 -1.7906
H -1.5387 1.3253 1.9409
C 0.4021 -2.6322 -1.3474
H 0.3245 2.1973 3.8335
H -0.1484 1.1087 -1.8984
O -1.3220 1.6749 2.8097
C 0.7129 1.6464 0.4440
H 0.4873 0.6736 2.9585
O 1.4545 -3.4607 -3.2923
H 1.2234 2.1882 -0.3592
H 1.2113 0.6806 0.5813
N -0.5551 -1.4590 0.1647
O 0.2324 -1.4078 -1.8951
H 1.5956 -5.4421 -2.1246
O -0.6487 1.4315 0.0694
C 1.0628 -3.6662 -2.1771
O 1.1589 -4.8250 -1.5233
C 0.7468 2.4279 1.7384
C -0.3745 -0.7406 -0.8933
H 1.7955 2.6150 1.9809
C 0.0891 1.6931 2.8980
N -0.0421 -2.7200 -0.1389
C -0.7920 0.6862 -1.1202
H -2.7533 0.2986 -0.8775
N -2.1402 0.6853 -1.5832
H 0.2589 3.3937 1.6017

### CN(C)[C@@H]1C[C@@H](OCOC(F)(F)F)[C@H](Oc2ccccc2)C1, C15H20F3NO3

Harmonic vibrations (cm^-1): 19, 22, 23, 34, 42, 52, 66, 87, 125, 129, 162, 192, 210, 240, 258, 265, 297, 324, 328, 343, 358, 420, 433, 439, 462, 482, 502, 513, 529, 558, 568, 603, 612, 620, 643, 658, 699, 704, 764, 824, 833, 841, 849, 862, 900, 938, 969, 976, 979, 996, 1014, 1026, 1038, 1047, 1067, 1075, 1092, 1102, 1106, 1130, 1134, 1144, 1151, 1170, 1178, 1190, 1194, 1205, 1221, 1238, 1252, 1273, 1275, 1286, 1294, 1308, 1312, 1319, 1329, 1342, 1354, 1358, 1364, 1392, 1398, 1436, 1442, 1461, 1472, 1488, 1491, 1498, 1501, 1508, 1513, 1519, 1525, 1532, 1637, 1652, 2889, 2934, 2941, 3028, 3039, 3050, 3073, 3074, 3088, 3089, 3126, 3135, 3136, 3138, 3156, 3184, 3190, 3204, 3211, 3219
Zero-point energy: 901.5 kJ/mol
Entropy at 298.15 K (vibrations below 60 cm^-1 counted as 60): 629.7 J/(mol K)
Rotational constants (GHz): 0.353, 0.146, 0.110

42
C15H20F3NO3
H 0.7847 -2.8695 4.4007
F 1.3753 5.5585 -1.4441
H 2.6077 2.2494 -1.4705
H 1.2381 0.5737 -1.4963
C -0.6519 -1.0777 -0.1502
C 2.7310 -3.2893 3.6093
C -0.8787 1.0607 -1.2530
C -3.6684 0.3933 -1.8798
H 2.3128 3.6375 -0.3666
H -3.1784 1.2236 -2.3825
H 0.1219 -1.3947 2.5630
H -1.2615 2.0513 -1.0209
C 1.9924 -1.6087 1.5068
C 1.1010 -1.8474 2.5488
C 0.5530 0.9090 -0.7127
H -0.8934 0.9335 -2.3349
H -3.8776 -1.4713 0.0467
H -0.3015 -1.6497 -1.0131
H -4.3947 -0.0393 -2.5651
H 3.9255 -2.0093 0.6951
O 1.1087 3.4334 -2.0465
C 0.5047 4.6022 -1.7894
O 1.0773 2.0948 -0.1216
H -2.2087 0.3328 0.3000
C 3.2515 -2.2113 1.5151
O 1.7413 -0.8002 0.4380
C -1.7049 -0.0653 -0.6006
H -4.2091 0.7873 -1.0046
H -2.6942 -2.5619 -0.7081
C 3.6150 -3.0441 2.5600
F -0.1244 4.9916 -2.8850
F -0.3884 4.5257 -0.7995
C 1.4819 -2.6881 3.5946
H 0.2136 0.2930 1.2944
H -4.1520 -2.1083 -1.5865
H 3.0145 -3.9397 4.4235
N -2.6957 -0.6227 -1.5087
H -1.0042 -1.7734 0.6069
C -3.3878 -1.7474 -0.9010
C 0.4734 -0.1792 0.3419
H 4.5936 -3.5033 2.5566
C 1.8566 2.8507 -0.9603